Geometry, computed (gas phase, Å, at the energy minimum)

28
C9H15O3P
H 3.97 -1.17 1.54
C -3.44 0.64 -0.69
H 0.14 -1.40 -1.99
C -2.31 -0.01 -0.95
H -2.76 -1.48 0.55
C 3.93 -0.08 1.55
H -4.11 0.33 0.11
O -0.72 -1.15 0.52
H -3.74 1.51 -1.27
C 2.68 0.38 2.23
H 0.85 1.81 -2.03
C -0.75 -0.31 1.58
H 3.92 0.25 0.51
O 2.61 1.13 3.16
H 0.63 0.69 -0.66
C 0.36 0.16 2.15
P -1.23 0.63 -2.29
H 0.37 -0.64 -3.57
H -1.72 -0.03 1.98
O 1.59 -0.18 1.64
C -0.37 -0.90 -2.82
H 4.79 0.33 2.06
C 0.13 1.40 -1.32
H -1.08 -1.59 -3.28
H -0.26 2.23 -0.74
H -1.85 -2.11 -0.83
C -1.96 -1.25 -0.17
H 0.35 0.80 3.02

Structure: C=C(CO/C=C\OC(C)=O)P(C)C